# Calculated effects of one substituent (gas phase, 298.15 K, ±0.02 eV)

## Bond dissociation enthalpy

| substituent | molecule | product | bond dissociation enthalpy (eV) |
| --- | --- | --- | --- |
| bromo | C=CCNC(=O)C(N)Br | [CH2]C=C + [NH]C(=O)C(N)Br | 3.573 |
| H | C=CCNC(=O)CN | [CH2]C=C + [NH]C(=O)CN | 3.574 |
| isopropyl | C=CCNC(=O)C(N)C(C)C | [CH2]C=C + CC(C)C(N)C([NH])=O | 3.576 |
| chloro | C=CCNC(=O)C(N)Cl | [CH2]C=C + [NH]C(=O)C(N)Cl | 3.580 |
| ethyl | C=CCNC(=O)C(N)CC | [CH2]C=C + CCC(N)C([NH])=O | 3.585 |
| fluoro | C=CCNC(=O)C(N)F | [CH2]C=C + [NH]C(=O)C(N)F | 3.586 |
| methyl | C=CCNC(=O)C(C)N | [CH2]C=C + CC(N)C([NH])=O | 3.599 |
| cyclopropyl | C=CCNC(=O)C(N)C1CC1 | [CH2]C=C + [NH]C(=O)C(N)C1CC1 | 3.612 |
| phenyl | C=CCNC(=O)C(N)c1ccccc1 | [CH2]C=C + [NH]C(=O)C(N)c1ccccc1 | 3.613 |
| trifluoromethyl | C=CCNC(=O)C(N)C(F)(F)F | [CH2]C=C + [NH]C(=O)C(N)C(F)(F)F | 3.619 |
| vinyl | C=CCNC(=O)C(N)C=C | [CH2]C=C + C=CC(N)C([NH])=O | 3.635 |
| dimethylamino | C=CCNC(=O)C(N)N(C)C | [CH2]C=C + CN(C)C(N)C([NH])=O | 3.637 |
| mercapto | C=CCNC(=O)C(N)S | [CH2]C=C + [NH]C(=O)C(N)S | 3.639 |
| amino | C=CCNC(=O)C(N)N | [CH2]C=C + [NH]C(=O)C(N)N | 3.663 |
| nitro | C=CCNC(=O)C(N)[N+](=O)[O-] | [CH2]C=C + [NH]C(=O)C(N)[N+](=O)[O-] | 3.663 |
| acetoxy | C=CCNC(=O)C(N)OC(C)=O | [CH2]C=C + CC(=O)OC(N)C([NH])=O | 3.679 |
| carboxy | C=CCNC(=O)C(N)C(=O)O | [CH2]C=C + [NH]C(=O)C(N)C(=O)O | 3.679 |
| hydroxy | C=CCNC(=O)C(N)O | [CH2]C=C + [NH]C(=O)C(N)O | 3.693 |
| acetamido | C=CCNC(=O)C(N)NC(C)=O | [CH2]C=C + CC(=O)NC(N)C([NH])=O | 3.713 |
| formyl | C=CCNC(=O)C(N)C=O | [CH2]C=C + [NH]C(=O)C(N)C=O | 3.753 |

| substituent | molecule | product | bond dissociation enthalpy (eV) |
| --- | --- | --- | --- |
| vinyl | C=CCCCCc1ccccc1 | C=C[CH]CCCc1ccccc1 + [H] | 3.677 |
| formyl | O=CCCCCc1ccccc1 | O=C[CH]CCCc1ccccc1 + [H] | 3.921 |
| dimethylamino | CN(C)CCCCc1ccccc1 | CN(C)[CH]CCCc1ccccc1 + [H] | 3.985 |
| cyano | N#CCCCCc1ccccc1 | N#C[CH]CCCc1ccccc1 + [H] | 4.013 |
| mercapto | SCCCCc1ccccc1 | S[CH]CCCc1ccccc1 + [H] | 4.033 |
| methylthio | CSCCCCc1ccccc1 | CS[CH]CCCc1ccccc1 + [H] | 4.041 |
| acetamido | CC(=O)NCCCCc1ccccc1 | CC(=O)N[CH]CCCc1ccccc1 + [H] | 4.063 |
| carbamoyl | NC(=O)CCCCc1ccccc1 | NC(=O)[CH]CCCc1ccccc1 + [H] | 4.093 |
| nitro | O=[N+]([O-])CCCCc1ccccc1 | O=[N+]([O-])[CH]CCCc1ccccc1 + [H] | 4.180 |
| phosphono | O=P(O)(O)CCCCc1ccccc1 | O=P(O)(O)[CH]CCCc1ccccc1 + [H] | 4.197 |
| cyclopropyl | c1ccc(CCCCC2CC2)cc1 | [CH](CCCc1ccccc1)C1CC1 + [H] | 4.198 |
| benzyl | c1ccc(CCCCCc2ccccc2)cc1 | [CH](CCCc1ccccc1)Cc1ccccc1 + [H] | 4.208 |
| acetoxy | CC(=O)OCCCCc1ccccc1 | CC(=O)O[CH]CCCc1ccccc1 + [H] | 4.237 |
| bromo | BrCCCCc1ccccc1 | Br[CH]CCCc1ccccc1 + [H] | 4.259 |
| methylsulfonyloxy | CS(=O)(=O)OCCCCc1ccccc1 | CS(=O)(=O)O[CH]CCCc1ccccc1 + [H] | 4.293 |
| fluoro | FCCCCc1ccccc1 | F[CH]CCCc1ccccc1 + [H] | 4.308 |
| tert-butyl | CC(C)(C)CCCCc1ccccc1 | CC(C)(C)[CH]CCCc1ccccc1 + [H] | 4.308 |
| methylsulfonyl | CS(=O)(=O)CCCCc1ccccc1 | CS(=O)(=O)[CH]CCCc1ccccc1 + [H] | 4.349 |
| H | CCCCc1ccccc1 | [CH2]CCCc1ccccc1 + [H] | 4.388 |
| trifluoromethyl | FC(F)(F)CCCCc1ccccc1 | FC(F)(F)[CH]CCCc1ccccc1 + [H] | 4.421 |

## Proton affinity

| substituent | molecule | product | proton affinity (eV) |
| --- | --- | --- | --- |
| cyano | N#CC1CN(C(F)(F)F)CCO1 | N#CC1C[NH+](C(F)(F)F)CCO1 | 8.473 |
| trifluoromethyl | FC(F)(F)C1CN(C(F)(F)F)CCO1 | FC(F)(F)C1C[NH+](C(F)(F)F)CCO1 | 8.516 |
| fluoro | FC1CN(C(F)(F)F)CCO1 | FC1C[NH+](C(F)(F)F)CCO1 | 8.705 |
| H | FC(F)(F)N1CCOCC1 | FC(F)(F)[NH+]1CCOCC1 | 8.730 |
| methylthio | CSC1CN(C(F)(F)F)CCO1 | CSC1C[NH+](C(F)(F)F)CCO1 | 8.731 |
| mercapto | FC(F)(F)N1CCOC(S)C1 | FC(F)(F)[NH+]1CCOC(S)C1 | 8.733 |
| acetoxy | CC(=O)OC1CN(C(F)(F)F)CCO1 | CC(=O)OC1C[NH+](C(F)(F)F)CCO1 | 8.776 |
| bromo | FC(F)(F)N1CCOC(Br)C1 | FC(F)(F)[NH+]1CCOC(Br)C1 | 8.801 |
| vinyl | C=CC1CN(C(F)(F)F)CCO1 | C=CC1C[NH+](C(F)(F)F)CCO1 | 8.816 |
| formyl | O=CC1CN(C(F)(F)F)CCO1 | O=CC1C[NH+](C(F)(F)F)CCO1 | 8.818 |
| ethynyl | C#CC1CN(C(F)(F)F)CCO1 | C#CC1C[NH+](C(F)(F)F)CCO1 | 8.837 |
| ethyl | CCC1CN(C(F)(F)F)CCO1 | CCC1C[NH+](C(F)(F)F)CCO1 | 8.839 |
| amino | NC1CN(C(F)(F)F)CCO1 | NC1C[NH+](C(F)(F)F)CCO1 | 8.911 |
| hydroxy | OC1CN(C(F)(F)F)CCO1 | OC1C[NH+](C(F)(F)F)CCO1 | 8.914 |
| carboxy | O=C(O)C1CN(C(F)(F)F)CCO1 | O=C(O)C1C[NH+](C(F)(F)F)CCO1 | 8.920 |
| acetyl | CC(=O)C1CN(C(F)(F)F)CCO1 | CC(=O)C1C[NH+](C(F)(F)F)CCO1 | 9.016 |
| benzyl | FC(F)(F)N1CCOC(Cc2ccccc2)C1 | FC(F)(F)[NH+]1CCOC(Cc2ccccc2)C1 | 9.032 |
| dimethylamino | CN(C)C1CN(C(F)(F)F)CCO1 | CN(C)C1C[NH+](C(F)(F)F)CCO1 | 9.048 |
| hydroxymethyl | OCC1CN(C(F)(F)F)CCO1 | OCC1C[NH+](C(F)(F)F)CCO1 | 9.089 |
| carbamoyl | NC(=O)C1CN(C(F)(F)F)CCO1 | NC(=O)C1C[NH+](C(F)(F)F)CCO1 | 9.124 |